**Calculated geometry and vibrations (gas phase, Å, at the energy minimum)**

C[C@@]1(N(C[C@@H](O)N(O)CN)c2cnc(F)nc2)CO1, C10H16FN5O3:

35
C[C@@]1(N(C[C@@H](O)N(O)CN)c2cnc(F)nc2)CO1 C10H16FN5O3
C 1.0674 0.9202 -2.9740
C 0.3158 1.2869 -1.7274
N 0.5439 0.4825 -0.5714
C -0.1065 -0.8183 -0.5430
C -1.2424 -0.8693 0.4715
O -2.2683 0.0567 0.1678
N -1.7668 -2.2152 0.5228
O -2.3960 -2.4804 -0.7283
C -2.7965 -2.3993 1.5671
N -2.2882 -2.3432 2.9069
C 1.6458 0.7395 0.2276
C 2.4945 1.8347 0.0205
N 3.5346 2.1008 0.8097
C 3.7259 1.2559 1.7980
F 4.7563 1.5183 2.5869
N 3.0318 0.1822 2.1047
C 1.9885 -0.0731 1.3169
C -0.2055 2.6366 -1.5030
O -1.0719 1.5678 -1.9245
H 2.1405 0.9813 -2.7956
H 0.8276 -0.1023 -3.2634
H 0.8015 1.5861 -3.7912
H 0.6072 -1.6109 -0.3172
H -0.5216 -1.0252 -1.5284
H -0.8542 -0.6553 1.4705
H -1.9647 0.6572 -0.5289
H -3.0176 -1.7443 -0.8472
H -3.5896 -1.6544 1.4572
H -3.2150 -3.3828 1.3728
H -2.0243 -1.4105 3.1849
H -1.4966 -2.9586 3.0275
H 2.3413 2.5186 -0.8028
H 1.4114 -0.9514 1.5699
H -0.0457 3.4011 -2.2518
H -0.3626 2.9680 -0.4851

Vibrational wavenumbers, cm⁻¹: 24, 32, 52, 58, 93, 101, 123, 131, 146, 189, 213, 220, 250, 288, 290, 315, 349, 364, 376, 412, 423, 438, 462, 478, 489, 512, 523, 541, 552, 586, 612, 655, 691, 723, 780, 790, 793, 866, 874, 891, 903, 921, 925, 942, 957, 960, 1031, 1042, 1052, 1088, 1121, 1125, 1135, 1154, 1164, 1172, 1181, 1221, 1248, 1260, 1314, 1324, 1331, 1357, 1370, 1374, 1383, 1389, 1397, 1408, 1434, 1444, 1449, 1467, 1491, 1495, 1500, 1503, 1518, 1526, 1599, 1642, 1667, 3034, 3048, 3049, 3063, 3121, 3122, 3125, 3126, 3145, 3192, 3194, 3225, 3531, 3626, 3654, 3662
Zero-point energy: 7.663 eV
Entropy at 298.15 K (vibrations below 60 cm^-1 counted as 60): 576.5 J/(mol K)
Rotational constants (GHz): 0.501, 0.245, 0.181

C[C@@]1(N(N)C(N)=O)N[C@@H](NO)N[C@@H]1/C(F)=N\c1nnn[nH]1, C7H14FN11O2:

35
C[C@@]1(N(N)C(N)=O)N[C@@H](NO)N[C@@H]1/C(F)=N\c1nnn[nH]1 C7H14FN11O2
C -1.5225 -0.3813 -1.4227
C -0.8889 -0.2100 -0.0498
N -1.2189 1.1266 0.5075
N -2.2934 1.2668 1.3985
C -0.7711 2.2586 -0.1102
N -1.3255 3.4246 0.2970
O 0.0829 2.1988 -0.9986
N -1.3653 -1.2285 0.8831
C -0.2859 -2.1780 1.1646
N -0.6736 -3.5679 1.0949
O -1.5028 -3.7889 -0.0476
N 0.7061 -1.8884 0.1498
C 0.6425 -0.4595 -0.1151
C 1.4362 0.3239 0.9018
F 0.9224 0.2326 2.1350
N 2.5269 0.9335 0.7996
C 3.1422 1.0314 -0.4419
N 4.2609 0.4371 -0.7886
N 4.5200 0.8818 -2.0500
N 3.6185 1.7120 -2.4491
N 2.7366 1.8251 -1.4399
H -2.6099 -0.3517 -1.3287
H -1.2032 0.4134 -2.0919
H -1.2377 -1.3476 -1.8358
H -2.1271 0.6174 2.1566
H -3.1501 0.9671 0.9413
H -0.8518 4.2585 0.0068
H -1.8835 3.4201 1.1310
H -2.0993 -1.7560 0.4275
H 0.0802 -2.0465 2.1879
H -1.2806 -3.7801 1.8783
H -0.9061 -4.2206 -0.6629
H 1.6329 -2.2209 0.3835
H 1.0314 -0.2303 -1.1025
H 1.8574 2.3268 -1.5095

Vibrational wavenumbers, cm⁻¹: 28, 49, 58, 60, 84, 92, 109, 117, 130, 175, 195, 203, 222, 260, 279, 281, 285, 292, 296, 354, 373, 384, 414, 418, 438, 461, 483, 500, 557, 586, 611, 647, 654, 688, 696, 730, 756, 772, 787, 791, 810, 838, 855, 876, 893, 946, 976, 987, 1003, 1003, 1061, 1071, 1077, 1086, 1092, 1123, 1131, 1140, 1157, 1187, 1215, 1243, 1266, 1270, 1281, 1301, 1347, 1348, 1363, 1368, 1386, 1405, 1424, 1438, 1454, 1490, 1493, 1507, 1515, 1528, 1586, 1600, 1708, 1717, 1785, 3022, 3035, 3116, 3134, 3152, 3449, 3504, 3518, 3529, 3545, 3560, 3605, 3745, 3836
Zero-point energy: 7.403 eV
Entropy at 298.15 K (vibrations below 60 cm^-1 counted as 60): 601.2 J/(mol K)
Rotational constants (GHz): 0.433, 0.263, 0.201

C[C@@]1(N(N)C(N)=O)N[C@@H](NO)N[C@H]1/C(F)=N/c1nnn[nH]1, C7H14FN11O2:

35
C[C@@]1(N(N)C(N)=O)N[C@@H](NO)N[C@H]1/C(F)=N/c1nnn[nH]1 C7H14FN11O2
C 1.3315 0.4962 0.8813
C 0.1857 -0.5017 0.8347
N 0.7068 -1.8825 0.7022
N 1.2001 -2.5225 1.8567
C 1.3226 -2.2162 -0.4862
N 2.1040 -3.3253 -0.4542
O 1.1655 -1.5367 -1.4946
N -0.5942 -0.4403 2.0679
C -1.9921 -0.1764 1.7157
N -2.6407 0.5978 2.7418
O -2.0850 1.9237 2.7009
N -1.9993 0.4387 0.3936
C -0.9104 -0.2678 -0.2731
C -0.5163 0.4679 -1.5093
F -0.8899 -0.1530 -2.6402
N 0.0082 1.6095 -1.5062
C 0.3350 2.2787 -2.6676
N 0.7551 3.5255 -2.6890
N 1.0001 3.8113 -3.9897
N 0.7552 2.7929 -4.7477
N 0.3299 1.8176 -3.9340
H 1.9584 0.4090 -0.0017
H 1.9351 0.2963 1.7696
H 0.9583 1.5163 0.9380
H 0.4422 -2.5072 2.5272
H 1.9535 -1.9673 2.2562
H 2.3661 -3.6981 -1.3468
H 2.0595 -3.9198 0.3527
H -0.2720 0.3424 2.6224
H -2.5430 -1.1177 1.6596
H -3.6043 0.7259 2.4492
H -1.9119 2.1094 3.6261
H -1.7238 1.4125 0.5062
H -1.2672 -1.2508 -0.5756
H 0.0774 0.9115 -4.2861

Vibrational wavenumbers, cm⁻¹: 25, 32, 42, 60, 88, 91, 102, 133, 144, 174, 192, 199, 207, 270, 277, 296, 299, 304, 345, 357, 371, 387, 397, 408, 422, 439, 507, 514, 586, 605, 623, 641, 646, 668, 694, 716, 734, 762, 778, 781, 801, 814, 864, 871, 948, 967, 976, 991, 1003, 1009, 1058, 1076, 1079, 1103, 1110, 1118, 1135, 1168, 1171, 1179, 1202, 1216, 1234, 1259, 1278, 1301, 1344, 1346, 1361, 1364, 1392, 1416, 1420, 1438, 1464, 1471, 1492, 1494, 1503, 1512, 1578, 1594, 1704, 1734, 1785, 3035, 3057, 3097, 3120, 3155, 3430, 3467, 3491, 3540, 3559, 3606, 3672, 3746, 3836
Zero-point energy: 7.406 eV
Entropy at 298.15 K (vibrations below 60 cm^-1 counted as 60): 600.1 J/(mol K)
Rotational constants (GHz): 0.421, 0.227, 0.169

C[C@@]1(N(N)C(N)=O)N[C@H](NO)N[C@@H]1/C(F)=N/c1nnn[nH]1, C7H14FN11O2:

35
C[C@@]1(N(N)C(N)=O)N[C@H](NO)N[C@@H]1/C(F)=N/c1nnn[nH]1 C7H14FN11O2
C -0.1252 0.3283 -2.3716
C -0.6160 -0.1319 -1.0059
N -0.8679 1.0351 -0.1095
N -1.7241 0.8676 1.0001
C 0.0464 2.0635 0.0447
N -0.3054 3.0140 0.9379
O 1.0927 2.1303 -0.6014
N -1.7993 -0.9419 -1.1617
C -1.8838 -2.0141 -0.2065
N -2.9474 -1.8451 0.7923
O -4.1377 -2.3517 0.1609
N -0.6020 -1.9667 0.4757
C 0.3097 -1.2135 -0.3812
C 1.4764 -0.6353 0.3451
F 1.1637 -0.0531 1.5116
N 2.6386 -0.6416 -0.1269
C 3.6155 0.1352 0.4905
N 4.7228 -0.2726 1.0597
N 5.3691 0.8722 1.4234
N 4.7006 1.9193 1.0780
N 3.5804 1.4733 0.4855
H 0.8867 0.7115 -2.3301
H -0.1815 -0.5217 -3.0467
H -0.7755 1.1189 -2.7432
H -1.3744 0.0979 1.5637
H -2.6280 0.5695 0.6640
H -1.0641 2.8291 1.5667
H 0.3847 3.7099 1.1435
H -2.6586 -0.4881 -1.4227
H -2.0652 -2.9623 -0.7259
H -2.7532 -2.5145 1.5337
H -4.7985 -1.6925 0.3829
H -0.2491 -2.8948 0.6630
H 0.7234 -1.8040 -1.2016
H 2.8458 2.0699 0.1120

Vibrational wavenumbers, cm⁻¹: 40, 47, 63, 72, 83, 104, 105, 122, 132, 160, 170, 195, 235, 250, 253, 261, 288, 311, 314, 334, 340, 361, 386, 396, 424, 445, 473, 498, 530, 585, 601, 625, 629, 666, 686, 716, 726, 736, 762, 788, 817, 830, 865, 903, 939, 958, 976, 998, 1000, 1026, 1049, 1064, 1069, 1078, 1085, 1120, 1125, 1132, 1158, 1193, 1205, 1235, 1267, 1289, 1291, 1315, 1350, 1353, 1360, 1369, 1393, 1415, 1420, 1429, 1450, 1458, 1463, 1482, 1493, 1506, 1587, 1594, 1693, 1718, 1788, 2995, 3055, 3062, 3139, 3188, 3451, 3458, 3468, 3553, 3588, 3612, 3621, 3755, 3838
Zero-point energy: 7.377 eV
Entropy at 298.15 K (vibrations below 60 cm^-1 counted as 60): 604.1 J/(mol K)
Rotational constants (GHz): 0.657, 0.202, 0.181